Computed heats of reaction (isolated molecules, 298.15 K, machine-learned potential, ±0.03 eV)

reaction,type,reaction enthalpy (eV),Gibbs energy of reaction (eV)
N#CC1CCC(O)CC1 -> N#CC1CCC(=O)CC1 + [H][H],loss of hydrogen from the alcohol,0.693,0.298
N#CC1CCC(O)CC1 + O -> NC(=O)C1CCC(O)CC1,addition of water to the C≡N bond,-0.709,-0.251
N#CC1CCC(O)CC1 + ClCl -> N#CC1CCC(O)CC1Cl + Cl,chlorination of a saturated carbon,-1.239,-1.219
N#CC1CCC(O)CC1 + ClCl -> N#CC1(Cl)CCC(O)CC1 + Cl,chlorination of a saturated carbon,-1.190,-1.161
N#CC1CCC(O)CC1 + C -> C#N + CC1CCC(O)CC1,exchange of groups with methane,0.422,0.401
N#CC1CCC(O)CC1 -> N#CC1CC=CCC1 + O,loss of water,0.474,-0.034
CSc1ccc2cc(C(C)=O)oc2c1 + ClCl -> CSc1ccc2cc(C(=O)CCl)oc2c1 + Cl,chlorination of a saturated carbon,-0.962,-0.934
CSc1ccc2cc(C(C)=O)oc2c1 + ClCl -> CSc1ccc2c(Cl)c(C(C)=O)oc2c1 + Cl,chlorination of the aromatic ring,-1.088,-1.065
CSc1ccc2cc(C(C)=O)oc2c1 + ClCl -> CSc1cc2oc(C(C)=O)cc2cc1Cl + Cl,chlorination of the aromatic ring,-1.144,-1.122
CSc1ccc2cc(C(C)=O)oc2c1 + O[N+](=O)[O-] -> CSc1cc([N+](=O)[O-])c2cc(C(C)=O)oc2c1 + O,nitration of the aromatic ring with nitric acid,-1.239,-1.171
CSc1ccc2cc(C(C)=O)oc2c1 + O -> CSc1ccc2cc(C(C)(O)O)oc2c1,hydration of the carbonyl group,-0.065,0.453
CSc1ccc2cc(C(C)=O)oc2c1 + NO -> CSc1ccc2cc(C(C)=NO)oc2c1 + O,oxime formation,-0.472,-0.376
CSc1ccc2cc(C(C)=O)oc2c1 + CO -> COC(C)(O)c1cc2ccc(SC)cc2o1,addition of methanol to the carbonyl group,-0.263,0.323
CSc1ccc2cc(C(C)=O)oc2c1 + O[N+](=O)[O-] -> CSc1ccc2c([N+](=O)[O-])c(C(C)=O)oc2c1 + O,nitration of the aromatic ring with nitric acid,-0.851,-0.774
CC(C)C(C)(C)C + C -> CC(C)(C)C + CCC,exchange of groups with methane,0.038,0.020
CC(C)C(C)(C)C + ClCl -> CC(CCl)C(C)(C)C + Cl,chlorination of a saturated carbon,-1.242,-1.214
CC(C)C(C)(C)C + C -> 2 CC(C)C,exchange of groups with methane,0.081,0.026
CC(C)C(C)(C)C + ClCl -> CC(C)(C)C(C)(C)Cl + Cl,chlorination of a saturated carbon,-1.410,-1.362
COC(=O)N1CCN(C(C)(C)C)CC1 + O -> CC(C)(C)N1CCN(C(=O)O)CC1 + CO,hydrolysis of the C(=O)-O bond,0.172,0.119
COC(=O)N1CCN(C(C)(C)C)CC1 + ClCl -> COC(=O)N1CCN(C(C)(C)C)C(Cl)C1 + Cl,chlorination of a saturated carbon,-1.549,-1.502
COC(=O)N1CCN(C(C)(C)C)CC1 + C -> CC + COC(=O)N1CCN(C(C)C)CC1,exchange of groups with methane,0.155,0.090
COC(=O)N1CCN(C(C)(C)C)CC1 + ClCl -> COC(=O)N1CCN(C(C)(C)C)CC1Cl + Cl,chlorination of a saturated carbon,-1.408,-1.377
CP(C)c1ncn[nH]1 + ClCl -> CP(CCl)c1ncn[nH]1 + Cl,chlorination of a saturated carbon,-1.101,-1.082
CP(C)c1ncn[nH]1 + ClCl -> CP(C)c1nc(Cl)n[nH]1 + Cl,chlorination of the aromatic ring,-1.170,-1.147
CP(C)c1ncn[nH]1 + O[N+](=O)[O-] -> CP(C)c1nc([N+](=O)[O-])n[nH]1 + O,nitration of the aromatic ring with nitric acid,-0.964,-0.909
CN(CC=O)C(=O)Cc1ccccc1 + O -> CN(CC(O)O)C(=O)Cc1ccccc1,hydration of the carbonyl group,-0.457,0.069
CN(CC=O)C(=O)Cc1ccccc1 + ClCl -> CN(CC=O)C(=O)C(Cl)c1ccccc1 + Cl,chlorination of a saturated carbon,-1.134,-1.093
CN(CC=O)C(=O)Cc1ccccc1 + O -> CNCC=O + O=C(O)Cc1ccccc1,hydrolysis of the C(=O)-N bond,0.302,0.209
CN(CC=O)C(=O)Cc1ccccc1 + ClCl -> CN(C(=O)Cc1ccccc1)C(Cl)C=O + Cl,chlorination of a saturated carbon,-1.239,-1.203
CN(CC=O)C(=O)Cc1ccccc1 + C#N -> CN(CC(O)C#N)C(=O)Cc1ccccc1,addition of hydrogen cyanide to the carbonyl group,-0.728,-0.218
CN(CC=O)C(=O)Cc1ccccc1 + O[N+](=O)[O-] -> CN(CC=O)C(=O)Cc1cccc([N+](=O)[O-])c1 + O,nitration of the aromatic ring with nitric acid,-1.294,-1.225
CN(CC=O)C(=O)Cc1ccccc1 + CO -> COC(O)CN(C)C(=O)Cc1ccccc1,addition of methanol to the carbonyl group,-0.611,-0.041
CN(CC=O)C(=O)Cc1ccccc1 + [H][H] -> CN(CCO)C(=O)Cc1ccccc1,hydrogenation of the C=O bond,-0.849,-0.459